# Calculated reaction energies (gas phase, 298.15 K, machine-learned potential, ±0.5 kcal/mol)

| reaction | heat of reaction (kcal/mol) |
| --- | --- |
| C=CCSCC=C + [H][H] (hydrogen) → C=CCSCCC | -30.5 |
| C=CCSCC=C + C (methane) → C=C (ethylene) + C=CCSCC | 4.8 |
| C=CCSCC=C + Br (hydrogen bromide) → C=CCSCC(C)Br | -20.3 |
| C=CCSCC=C + Cl (hydrogen chloride) → C=CCSCCCCl | -14.9 |
| C=CCSCC=O + O (water) → O=CCSCCCO | -8.4 |
| C=CCSCC=O + ClCl (chlorine) → C=CCSC(Cl)C=O + Cl (hydrogen chloride) | -25.9 |
| C=CCSCC=O + C (methane) → C=C (ethylene) + CCSCC=O | 6.3 |
| C=CCSCC=O + [H][H] (hydrogen) → CCCSCC=O | -29.0 |
| C=CCSCCC + ClCl (chlorine) → C=CCSCC(C)Cl + Cl (hydrogen chloride) | -31.4 |
| C=CCSCCC + BrBr (bromine) → CCCSCC(Br)CBr | -27.9 |
| C=CCSCCC + O (water) → CCCSCCCO | -8.1 |
| C=CCSCCC + C (methane) → C=CCSC + CCC (propane) | 3.6 |
| C=CCSCCO + C (methane) → C=CCSC + CCO (ethanol) | 3.5 |
| C=CCSCCO + BrBr (bromine) → OCCSCC(Br)CBr | -29.1 |
| C=CCSCCO + OO (hydrogen peroxide) → C=CCS(=O)CCO + O (water) | -53.3 |
| C=CCSCCO + Cl (hydrogen chloride) → CC(Cl)CSCCO | -17.4 |
| C=CCSCF + C (methane) → C=CC (propene) + CSCF | 4.1 |
| C=CCSCF + BrBr (bromine) → FCSCC(Br)CBr | -27.6 |
| C=CCSCF + Br (hydrogen bromide) → CC(Br)CSCF | -17.5 |
| C=CCSCF + Cl (hydrogen chloride) → CC(Cl)CSCF | -15.6 |
| C=CCSCO + C=CC=C (1,3-butadiene) → OCSCC1CC=CCC1 | -38.9 |
| C=CCSCO + O (water) → OCCCSCO | -8.1 |
| C=CCSCO + Br (hydrogen bromide) → OCSCCCBr | -16.2 |
| C=CCSCO + C (methane) → C=CC (propene) + CSCO | 4.1 |